One bond to hydrogen stretched or pressed: computed positions (bohr) and forces (hartree/bohr, ±0.00018); atoms in the order of the SMILES, hydrogens last

molecule      bond    relaxed length (bohr)  length (bohr)  force on H, away from its neighbour (hartree/bohr)  energy above the relaxed shape (hartree)
CCC/C=C/COOC  C1–H10  2.060                  2.266          -0.0517                                             0.0059

## CCC/C=C/COOC

{"atoms": ["C", "C", "C", "C", "C", "C", "O", "O", "C", "H", "H", "H", "H", "H", "H", "H", "H", "H", "H", "H", "H", "H", "H"],
 "positions": [[-0.273, -0.377, -4.265], [2.324, -1.547, -3.875], [2.616, -2.769, -1.271], [2.343, -0.901, 0.831], [0.642, -1.04, 2.684], [0.427, 0.886, 4.731], [-1.978, 2.087, 4.796], [-2.098, 3.651, 2.54], [-4.273, 2.834, 1.23], [-0.652, 1.279, -2.765], [-0.459, 0.417, -6.155], [-1.754, -1.792, -4.024], [2.674, -2.973, -5.322], [3.78, -0.102, -4.108], [4.476, -3.659, -1.157], [1.212, -4.267, -1.043], [3.624, 0.706, 0.8], [-0.684, -2.604, 2.744], [1.906, 2.313, 4.563], [0.545, 0.019, 6.599], [-5.953, 3.036, 2.403], [-4.074, 0.879, 0.606], [-4.407, 4.081, -0.401]],
 "forces": [[-0.0071, 0.0337, 0.0298], [-0.0003, 0.0019, 0.0017], [0.0, -0.0005, 0.0], [-0.0006, -0.0001, 0.0006], [0.0009, -0.0001, -0.0008], [-0.0003, 0.0, 0.0005], [-0.0001, 0.0001, -0.0001], [0.0, -0.0001, 0.0001], [0.0001, -0.0002, -0.0002], [0.0085, -0.0378, -0.0342], [-0.0002, 0.0014, 0.0013], [-0.0005, 0.0013, 0.0015], [-0.0004, -0.0001, -0.0003], [-0.0001, -0.0001, -0.0001], [0.0, -0.0001, 0.0], [0.0002, 0.0002, 0.0], [0.0, 0.0, 0.0], [0.0, 0.0, 0.0001], [0.0002, 0.0, -0.0001], [0.0001, 0.0001, -0.0001], [-0.0001, 0.0001, 0.0002], [-0.0001, 0.0003, 0.0001], [0.0, -0.0001, 0.0]]}